Reaction enthalpies from bond strengths, computed (gas phase, 298.15 K, bond dissociation enthalpies in kJ/mol, ±3 kJ/mol):

CC(=O)CCC(=O)C(=O)Cc1ccncc1 + hydrogen fluoride (F) → O=C(CCF)C(=O)Cc1ccncc1 + acetaldehyde (CC=O); broken C-C in CC(=O)CCC(=O)C(=O)Cc1ccncc1 358, F-H in hydrogen fluoride (F) 570; formed C-F in O=C(CCF)C(=O)Cc1ccncc1 467, C-H in acetaldehyde (CC=O) 373; ΔH 928 - 840 = 88 kJ/mol